**Computed electron affinities of radicals (isolated molecules, 298.15 K, ±1.9 kJ/mol)**

radical: anion | electron affinity (kJ/mol)
- [CH2]C(=O)CC=C=CCl: [CH2-]C(=O)CC=C=CCl | 218.5
- CC(=O)[CH]C=C=CCl: CC(=O)[CH-]C=C=CCl | 226.0
- [C]#CCC=CCF: [C-]#CCC=CCF | 297.6
- [CH2]C(=O)On1cccc1: [CH2-]C(=O)On1cccc1 | 228.6
- C=C[C](O)C(=O)OC: C=C[C-](O)C(=O)OC | 134.2
- C=CC([O])C(=O)OC: C=CC([O-])C(=O)OC | 246.3
- COC(=O)C=CC([O])=O: COC(=O)C=CC(=O)[O-] | 365.8
- [O]CC=CC=CC1CO1: [O-]CC=CC=CC1CO1 | 213.0